## Tautomeric equilibria, calculated (gas phase, 298.15 K, machine-learned potential, ±3 kJ/mol)

{"tautomer_a": "OC1=C(c2ccc(C(F)(F)F)cc2)CCO1", "tautomer_b": "O=C1OCCC1c1ccc(C(F)(F)F)cc1", "delta_h_a_to_b_kj_per_mol": -73.2, "delta_g_a_to_b_kj_per_mol": -71.4}